**Computed electron affinities of radicals (gas phase, 298.15 K, ±2 kJ/mol)**

{"radical": "COC(=O)[C]1CCC(C(=O)O)C1", "anion": "COC(=O)[C-]1CCC(C(=O)O)C1", "electron_affinity_kj_per_mol": 185}
{"radical": "COC(=O)C1CC[C](C(=O)O)C1", "anion": "COC(=O)C1CC[C-](C(=O)O)C1", "electron_affinity_kj_per_mol": 159}
{"radical": "COC(=O)C1CCC(C([O])=O)C1", "anion": "COC(=O)C1CCC(C(=O)[O-])C1", "electron_affinity_kj_per_mol": 343}
{"radical": "COC(=O)[C]1CCC(C(=O)OC)C1", "anion": "COC(=O)[C-]1CCC(C(=O)OC)C1", "electron_affinity_kj_per_mol": 148}